Conformers (calculated, gas phase, atoms numbered as in the SMILES, hydrogens last, machine-learned potential, ±0.004 eV)

O=C(Nc1cncnn1)N[C@H]1OC[C@@H]2NCCC[C@H]12

conformer	shape	relative energy (eV)
1	O1-C2-N3-C4 3°; C2-N3-C4-C5 7°; O1-C2-N10-C11 -160°; C2-N10-C11-O12 -60°; C13 on C14 equatorial; C11 on C19 axial; hydrogen bond N3-H···O12 1.97 Å	0.000
2	O1-C2-N3-C4 4°; C2-N3-C4-C5 -5°; O1-C2-N10-C11 13°; C2-N10-C11-O12 132°; C13 on C14 equatorial; C11 on C19 axial	0.049
3	O1-C2-N3-C4 1°; C2-N3-C4-C5 -11°; O1-C2-N10-C11 158°; C2-N10-C11-O12 68°; hydrogen bond N3-H···O12 2.02 Å	0.121
4	O1-C2-N3-C4 3°; C2-N3-C4-C5 -9°; O1-C2-N10-C11 13°; C2-N10-C11-O12 162°; C13 on C14 axial; C11 on C19 equatorial	0.121
5	O1-C2-N3-C4 -178°; C2-N3-C4-C5 179°; O1-C2-N10-C11 8°; C2-N10-C11-O12 100°; hydrogen bond N10-H···N9 1.94 Å	0.148

O=C(Nc1cncnn1)N[C@H]1OC[C@@H]2NCCC[C@@H]12

conformer	shape	relative energy (eV)
1	O1-C2-N3-C4 2°; C2-N3-C4-C5 -16°; O1-C2-N10-C11 156°; C2-N10-C11-O12 68°; C13 on C14 equatorial; C11 on C19 equatorial; hydrogen bond N3-H···O12 2.00 Å	0.000
2	O1-C2-N3-C4 -177°; C2-N3-C4-C5 177°; O1-C2-N10-C11 6°; C2-N10-C11-O12 153°; C13 on C14 equatorial; C11 on C19 equatorial; hydrogen bond N10-H···N9 1.96 Å	0.033
3	O1-C2-N3-C4 3°; C2-N3-C4-C5 -10°; O1-C2-N10-C11 13°; C2-N10-C11-O12 151°; C13 on C14 equatorial; C11 on C19 equatorial	0.058
4	O1-C2-N3-C4 5°; C2-N3-C4-C5 -11°; O1-C2-N10-C11 14°; C2-N10-C11-O12 151°; C13 on C14 equatorial; C11 on C19 equatorial	0.058

O=C(O)[C@H](O)[C@@H](O)Cc1ccncc1

conformer	shape	relative energy (eV)
1	O1-C2-O3-H15 1°; O1-C2-C4-O5 -3°; C2-C4-O5-H17 8°; C2-C4-C6-O7 57°; C4-C6-O7-H19 55°; hydrogen bond O5-H···O1 2.04 Å	0.000
2	O1-C2-O3-H15 172°; O1-C2-C4-O5 -8°; C2-C4-O5-H17 8°; C2-C4-C6-O7 -67°; C4-C6-O7-H19 173°; hydrogen bond O3-H···O7 1.83 Å; hydrogen bond O5-H···O1 2.01 Å	0.023
3	O1-C2-O3-H15 2°; O1-C2-C4-O5 -2°; C2-C4-O5-H17 8°; C2-C4-C6-O7 60°; C4-C6-O7-H19 51°; hydrogen bond O5-H···O1 2.04 Å	0.064
4	O1-C2-O3-H15 0°; O1-C2-C4-O5 13°; C2-C4-O5-H17 -13°; C2-C4-C6-O7 164°; C4-C6-O7-H19 -41°; hydrogen bond O5-H···O1 2.04 Å; hydrogen bond O7-H···O5 2.07 Å	0.085
5	O1-C2-O3-H15 4°; O1-C2-C4-O5 -6°; C2-C4-O5-H17 11°; C2-C4-C6-O7 -69°; C4-C6-O7-H19 58°; hydrogen bond O5-H···O1 2.07 Å	0.100

CC(=O)NC/C=C/c1cccc(S(C)(=O)=O)c1

conformer	shape	relative energy (eV)
1	C1-C2-N4-C5 -175°; C2-N4-C5-C6 83°; N4-C5-C6-C7 126°; C6-C7-C8-C9 -160°; C11-C12-S13-C14 91°	0.000
2	C1-C2-N4-C5 176°; C2-N4-C5-C6 -82°; N4-C5-C6-C7 -121°; C6-C7-C8-C9 8°; C11-C12-S13-C14 -87°	0.000
3	C1-C2-N4-C5 178°; C2-N4-C5-C6 -116°; N4-C5-C6-C7 -122°; C6-C7-C8-C9 175°; C11-C12-S13-C14 -90°	0.001
4	C1-C2-N4-C5 -178°; C2-N4-C5-C6 95°; N4-C5-C6-C7 -7°; C6-C7-C8-C9 -16°; C11-C12-S13-C14 92°	0.010
5	C1-C2-N4-C5 -179°; C2-N4-C5-C6 92°; N4-C5-C6-C7 -11°; C6-C7-C8-C9 160°; C11-C12-S13-C14 -87°	0.011

C#CCC(=O)/C(C)=C\C=C

conformer	shape	relative energy (eV)
1	C2-C3-C4-O5 121°; C3-C4-C6-C7 -28°; C6-C8-C9-C10 -180°	0.000
2	C2-C3-C4-O5 100°; C3-C4-C6-C7 21°; C6-C8-C9-C10 179°	0.038
3	C2-C3-C4-O5 -3°; C3-C4-C6-C7 25°; C6-C8-C9-C10 179°	0.052
4	C2-C3-C4-O5 -113°; C3-C4-C6-C7 -116°; C6-C8-C9-C10 40°	0.139

NCc1cscc1Cl

conformer	shape	relative energy (eV)
1	H9-N1-C2-C3 -62°; N1-C2-C3-C4 -108°	0.000
2	H9-N1-C2-C3 -178°; N1-C2-C3-C4 -101°	0.051